Calculated electron affinities of radicals (gas phase, 298.15 K, ±0.5 kcal/mol)

| radical | anion | electron affinity (kcal/mol) |
| --- | --- | --- |
| CN1CCC2[N]CCCC21 | CN1CCC2[N-]CCCC21 | 20.7 |
| COC(=O)[CH]OC(=O)c1cccc(C(=O)OC)c1 | COC(=O)[CH-]OC(=O)c1cccc(C(=O)OC)c1 | 45.9 |
| C=CCC([NH])=N | C=CCC(=N)[NH-] | 50.2 |
| O=C1NC(=O)C(c2ccc(Cl)cc2)[C]1F | O=C1NC(=O)C(c2ccc(Cl)cc2)[C-]1F | 55.8 |
| [CH2]S(=O)(=O)OCCCCCC | [CH2-]S(=O)(=O)OCCCCCC | 56.3 |
| C=CC1=C[N]c2cc(F)ccc21 | C=Cc1c[n-]c2cc(F)ccc12 | 59.4 |
| O=C1NC(=O)C(F)[C]1c1ccc(Cl)cc1 | O=C1NC(=O)C(F)[C-]1c1ccc(Cl)cc1 | 67.7 |
| [CH2]S(=O)(=O)c1ncnnc1S(=O)(=O)c1nccn1B(O)O | [CH2-]S(=O)(=O)c1ncnnc1S(=O)(=O)c1nccn1B(O)O | 75.0 |
| C=CC1=N[N]C(C=O)=C1 | C=Cc1cc(C=O)[n-]n1 | 80.5 |
| CCc1cc(C([O])=O)no1 | CCc1cc(C(=O)[O-])no1 | 88.1 |
| CS(=O)(=O)c1ncnnc1S(=O)(=O)c1nccn1B([O])O | CS(=O)(=O)c1ncnnc1S(=O)(=O)c1nccn1B([O-])O | 116.6 |